Calculated effects of one substituent (isolated molecules, 298.15 K, machine-learned potential, ±0.02 eV)

Addition of methanol to the carbonyl group with CO

substituent: molecule | product | reaction enthalpy (eV)
- nitro: O=C(CO[N+](=O)[O-])C[N+](=O)[O-] | COC(O)(CO[N+](=O)[O-])C[N+](=O)[O-] | -0.638
- methylsulfonyl: CS(=O)(=O)CC(=O)CO[N+](=O)[O-] | COC(O)(CO[N+](=O)[O-])CS(C)(=O)=O | -0.625
- cyano: N#CCC(=O)CO[N+](=O)[O-] | COC(O)(CC#N)CO[N+](=O)[O-] | -0.546
- ethynyl: C#CCC(=O)CO[N+](=O)[O-] | C#CCC(O)(CO[N+](=O)[O-])OC | -0.485
- methoxy: COCC(=O)CO[N+](=O)[O-] | COCC(O)(CO[N+](=O)[O-])OC | -0.480
- H: CC(=O)CO[N+](=O)[O-] | COC(C)(O)CO[N+](=O)[O-] | -0.465
- hydroxy: O=C(CO)CO[N+](=O)[O-] | COC(O)(CO)CO[N+](=O)[O-] | -0.451
- benzyl: O=C(CCc1ccccc1)CO[N+](=O)[O-] | COC(O)(CCc1ccccc1)CO[N+](=O)[O-] | -0.427

Deprotonation enthalpy

substituent: molecule | product | deprotonation enthalpy (eV)
- methylsulfonyl: CS(=O)(=O)CC(O)CC#N | CS(=O)(=O)CC([O-])CC#N | 14.930
- cyano: N#CCC(O)CC#N | N#CCC([O-])CC#N | 15.089
- acetamido: CC(=O)NCC(O)CC#N | CC(=O)NCC([O-])CC#N | 15.192
- acetyl: CC(=O)CC(O)CC#N | CC(=O)CC([O-])CC#N | 15.316
- fluoromethyl: N#CCC(O)CCF | N#CCC([O-])CCF | 15.383
- benzyl: N#CCC(O)CCc1ccccc1 | N#CCC([O-])CCc1ccccc1 | 15.388
- phenyl: N#CCC(O)Cc1ccccc1 | N#CCC([O-])Cc1ccccc1 | 15.430
- methyl: CCC(O)CC#N | CCC([O-])CC#N | 15.608
- methoxy: COCC(O)CC#N | COCC([O-])CC#N | 15.639
- H: CC(O)CC#N | CC([O-])CC#N | 15.666

Loss of hydrogen from the alcohol

- isopropyl: CC(C)C(O)C(=O)CC#N | CC(C)C(=O)C(=O)CC#N + [H][H] | 0.824
- 4-nitrophenyl: N#CCC(=O)C(O)c1ccc([N+](=O)[O-])cc1 | N#CCC(=O)C(=O)c1ccc([N+](=O)[O-])cc1 + [H][H] | 0.930
- methoxymethyl: COCC(O)C(=O)CC#N | COCC(=O)C(=O)CC#N + [H][H] | 1.016
- H: N#CCC(=O)CO | N#CCC(=O)C=O + [H][H] | 1.067
- nitro: N#CCC(=O)C(O)[N+](=O)[O-] | N#CCC(=O)C(=O)[N+](=O)[O-] + [H][H] | 1.288
- carboxy: N#CCC(=O)C(O)C(=O)O | N#CCC(=O)C(=O)C(=O)O + [H][H] | 1.321